Molecules relaxed and distorted, calculated positions (Å). Atoms in the order of the SMILES, hydrogens last

## OCCc1ccc(B(O)O)[nH]1

1.554 eV higher:
atom x y z
O1 2.601 0.133 1.190
C2 2.931 -0.031 -0.222
C3 1.923 0.674 -1.036
C4 0.506 0.048 -0.857
C5 -0.187 -0.867 -1.523
C6 -1.432 -1.046 -0.915
C7 -1.522 -0.035 0.169
B8 -2.471 0.236 1.273
O9 -2.183 1.152 2.138
O10 -3.776 -0.254 1.225
N11 -0.246 0.561 0.139
H12 1.801 -0.394 1.374
H13 2.967 -1.161 -0.450
H14 3.891 0.413 -0.316
H15 2.215 0.424 -2.088
H16 1.936 1.649 -0.911
H17 0.139 -1.424 -2.449
H18 -2.208 -1.736 -1.193
H19 -2.966 1.337 2.811
H20 -3.973 -1.013 0.536
H21 -0.040 1.238 0.839

Relaxed:
atom x y z
O1 2.620 0.099 1.204
C2 2.921 -0.067 -0.171
C3 1.908 0.636 -1.072
C4 0.524 0.123 -0.870
C5 -0.184 -0.862 -1.531
C6 -1.431 -0.998 -0.877
C7 -1.470 -0.097 0.176
B8 -2.541 0.232 1.232
O9 -2.235 1.186 2.161
O10 -3.766 -0.368 1.294
N11 -0.260 0.563 0.154
H12 1.821 -0.399 1.390
H13 2.970 -1.128 -0.431
H14 3.909 0.366 -0.316
H15 2.197 0.489 -2.112
H16 1.944 1.709 -0.868
H17 0.163 -1.409 -2.391
H18 -2.220 -1.680 -1.151
H19 -2.957 1.331 2.776
H20 -3.905 -1.015 0.604
H21 -0.010 1.292 0.801

## FC(F)(F)/C=C/OCc1ccc(C(F)(F)F)cc1

0.688 eV higher:
atom x y z
F1 -3.541 -1.440 -2.563
C2 -3.304 -1.361 -1.269
F3 -2.752 -2.491 -0.886
F4 -4.487 -1.211 -0.653
C5 -2.394 -0.207 -0.954
C6 -1.961 0.629 -1.911
O7 -1.156 1.741 -1.740
C8 -0.776 2.045 -0.425
C9 0.263 1.114 0.097
C10 0.240 0.779 1.475
C11 1.276 0.001 2.004
C12 2.215 -0.533 1.171
C13 3.377 -1.391 1.702
F14 3.829 -2.275 0.791
F15 2.960 -2.058 2.726
F16 4.391 -0.632 2.111
C17 2.236 -0.225 -0.289
C18 1.269 0.583 -0.706
H19 -2.109 -0.102 0.105
H20 -2.300 0.534 -2.933
H21 -0.393 3.078 -0.530
H22 -1.631 2.052 0.196
H23 -0.486 1.184 2.136
H24 1.288 -0.324 3.058
H25 2.957 -0.636 -0.898
H26 1.185 0.817 -1.806

Relaxed:
atom x y z
F1 -3.573 -1.416 -2.589
C2 -3.308 -1.317 -1.281
F3 -2.789 -2.491 -0.893
F4 -4.489 -1.203 -0.651
C5 -2.405 -0.188 -0.954
C6 -1.994 0.655 -1.904
O7 -1.207 1.735 -1.752
C8 -0.800 2.054 -0.427
C9 0.256 1.124 0.111
C10 0.280 0.807 1.466
C11 1.276 -0.012 1.983
C12 2.249 -0.525 1.133
C13 3.350 -1.373 1.695
F14 3.832 -2.232 0.792
F15 2.943 -2.086 2.750
F16 4.383 -0.624 2.107
C17 2.231 -0.219 -0.224
C18 1.238 0.607 -0.731
H19 -2.115 -0.120 0.082
H20 -2.287 0.530 -2.935
H21 -0.408 3.067 -0.500
H22 -1.670 2.070 0.233
H23 -0.486 1.197 2.124
H24 1.289 -0.260 3.033
H25 2.988 -0.627 -0.878
H26 1.216 0.844 -1.785

## N#Cc1cccnc1C(=O)O

0.327 eV higher:
atom x y z
N1 1.118 -0.126 3.328
C2 0.787 -0.068 2.225
C3 0.630 0.010 0.780
C4 1.700 0.316 -0.038
C5 1.479 0.439 -1.413
C6 0.245 0.204 -1.951
N7 -0.797 -0.033 -1.136
C8 -0.669 -0.093 0.173
C9 -1.895 -0.439 0.958
O10 -1.896 -0.542 2.121
O11 -2.979 -0.565 0.258
H12 2.664 0.478 0.401
H13 2.359 0.619 -2.078
H14 0.058 0.272 -2.967
H15 -2.679 -0.453 -0.692

Relaxed:
atom x y z
N1 1.138 -0.107 3.309
C2 0.812 -0.058 2.200
C3 0.593 0.038 0.786
C4 1.688 0.316 -0.034
C5 1.501 0.407 -1.402
C6 0.223 0.220 -1.915
N7 -0.829 -0.045 -1.142
C8 -0.653 -0.135 0.177
C9 -1.898 -0.439 0.970
O10 -1.897 -0.552 2.163
O11 -2.990 -0.570 0.219
H12 2.662 0.455 0.411
H13 2.328 0.620 -2.063
H14 0.033 0.283 -2.977
H15 -2.712 -0.432 -0.703

## CC(=O)CC=C=CC(F)F

6.782 eV higher:
atom x y z
C1 0.296 1.276 2.881
C2 0.945 0.942 1.833
O3 2.029 0.528 1.729
C4 0.114 1.415 0.491
C5 0.706 0.546 -0.830
C6 0.162 -0.088 -1.572
C7 -0.547 -0.906 -2.521
C8 -0.695 -2.420 -2.328
F9 -1.986 -2.808 -2.050
F10 -0.229 -2.992 -3.275
H11 -0.512 0.631 3.097
H12 0.888 1.243 3.818
H13 -0.247 2.197 2.902
H14 -0.967 0.909 0.589
H15 -0.098 2.241 0.515
H16 1.697 0.814 -0.960
H17 -1.100 -0.426 -3.358
H18 -0.028 -2.803 -1.430

Relaxed:
atom x y z
C1 0.197 1.269 3.038
C2 0.886 0.944 1.739
O3 2.020 0.525 1.693
C4 0.072 1.186 0.479
C5 0.705 0.594 -0.742
C6 0.051 -0.140 -1.601
C7 -0.612 -0.900 -2.435
C8 -0.688 -2.374 -2.237
F9 -1.983 -2.756 -2.055
F10 -0.254 -3.021 -3.352
H11 -0.590 0.537 3.216
H12 0.912 1.239 3.853
H13 -0.278 2.248 2.986
H14 -0.942 0.809 0.622
H15 -0.018 2.273 0.374
H16 1.760 0.782 -0.897
H17 -1.132 -0.496 -3.294
H18 -0.106 -2.722 -1.387

## COc1ccc(CCC#N)cc1

Relaxed:
atom x y z
C1 -2.365 -2.358 -2.168
O2 -1.914 -2.427 -0.829
C3 -0.970 -1.524 -0.452
C4 -0.533 -1.619 0.870
C5 0.427 -0.743 1.344
C6 0.977 0.244 0.521
C7 1.977 1.223 1.068
C8 1.308 2.449 1.711
C9 0.573 3.244 0.727
N10 0.014 3.860 -0.076
C11 0.532 0.325 -0.791
C12 -0.435 -0.550 -1.288
H13 -3.098 -3.151 -2.278
H14 -2.835 -1.396 -2.377
H15 -1.544 -2.520 -2.869
H16 -0.956 -2.387 1.502
H17 0.760 -0.832 2.371
H18 2.589 0.743 1.833
H19 2.648 1.560 0.278
H20 2.053 3.093 2.177
H21 0.611 2.132 2.485
H22 0.935 1.086 -1.447
H23 -0.756 -0.452 -2.313

3.525 eV higher:
atom x y z
C1 -2.405 -2.267 -2.248
O2 -1.918 -2.403 -0.780
C3 -1.012 -1.556 -0.445
C4 -0.554 -1.628 0.924
C5 0.487 -0.764 1.406
C6 1.029 0.237 0.503
C7 1.939 1.169 1.020
C8 1.325 2.385 1.671
C9 0.517 3.296 0.729
N10 -0.110 3.884 0.111
C11 0.547 0.404 -0.826
C12 -0.482 -0.607 -1.245
H13 -3.135 -3.204 -2.354
H14 -2.945 -1.459 -2.249
H15 -1.640 -2.391 -2.872
H16 -0.975 -2.399 1.466
H17 0.824 -0.903 2.300
H18 2.476 0.697 1.882
H19 2.646 1.581 0.276
H20 2.147 3.083 2.148
H21 0.580 2.232 2.461
H22 0.882 1.103 -1.433
H23 -0.608 -0.410 -2.373

## F/C(=C/S)C1CC1

0.627 eV higher:
atom x y z
F1 1.921 -0.848 -1.031
C2 0.974 -0.684 -0.072
C3 0.726 -1.728 0.718
S4 -0.370 -1.787 2.081
C5 0.382 0.662 -0.058
C6 -0.298 1.144 -1.311
C7 -1.172 0.905 -0.038
H8 1.258 -2.653 0.545
H9 -0.648 -0.481 2.121
H10 0.928 1.409 0.505
H11 -0.172 2.183 -1.573
H12 -0.325 0.459 -2.144
H13 -1.559 1.619 0.456
H14 -1.698 -0.102 -0.134

Relaxed:
atom x y z
F1 1.921 -0.848 -1.031
C2 0.974 -0.684 -0.072
C3 0.726 -1.728 0.718
S4 -0.370 -1.787 2.081
C5 0.382 0.662 -0.058
C6 -0.298 1.144 -1.311
C7 -1.119 0.808 -0.106
H8 1.258 -2.653 0.545
H9 -0.648 -0.481 2.121
H10 0.928 1.409 0.505
H11 -0.172 2.183 -1.573
H12 -0.325 0.459 -2.144
H13 -1.559 1.619 0.456
H14 -1.698 -0.102 -0.134

## CSCC(=O)N(C)COc1ccccc1

Relaxed:
atom x y z
C1 -1.313 0.578 2.565
S2 -0.575 -1.057 2.720
C3 -1.639 -1.965 1.574
C4 -1.508 -1.485 0.143
O5 -2.405 -0.820 -0.354
N6 -0.373 -1.816 -0.541
C7 0.756 -2.534 0.027
C8 -0.177 -1.322 -1.881
O9 0.997 -0.544 -1.988
C10 1.003 0.710 -1.435
C11 2.255 1.319 -1.365
C12 2.371 2.602 -0.853
C13 1.244 3.285 -0.402
C14 0.004 2.668 -0.473
C15 -0.132 1.378 -0.987
H16 -0.777 1.223 3.257
H17 -2.366 0.549 2.838
H18 -1.199 0.965 1.556
H19 -2.680 -1.829 1.854
H20 -1.380 -3.016 1.684
H21 1.473 -1.854 0.482
H22 1.250 -3.077 -0.777
H23 0.428 -3.251 0.771
H24 0.006 -2.159 -2.552
H25 -1.069 -0.783 -2.183
H26 3.117 0.775 -1.722
H27 3.345 3.069 -0.806
H28 1.335 4.284 -0.001
H29 -0.880 3.187 -0.128
H30 -1.108 0.916 -1.021

5.374 eV higher:
atom x y z
C1 -1.346 0.576 2.635
S2 -0.619 -1.072 2.714
C3 -1.662 -1.964 1.517
C4 -1.511 -1.454 0.080
O5 -2.493 -0.852 -0.252
N6 -0.284 -1.933 -0.489
C7 0.750 -2.443 -0.035
C8 -0.127 -1.345 -1.867
O9 0.909 -0.525 -2.040
C10 1.067 0.678 -1.472
C11 2.219 1.197 -1.385
C12 2.311 2.509 -0.878
C13 1.336 3.228 -0.439
C14 -0.032 2.791 -0.481
C15 -0.166 1.479 -1.008
H16 -0.962 1.253 3.293
H17 -2.424 0.541 2.758
H18 -1.253 1.006 1.616
H19 -2.561 -1.898 1.802
H20 -1.322 -2.956 1.686
H21 1.444 -1.782 0.539
H22 1.262 -3.132 -0.759
H23 0.471 -3.358 0.675
H24 0.129 -2.156 -2.481
H25 -1.019 -0.925 -2.206
H26 3.239 0.935 -1.737
H27 3.261 3.203 -0.728
H28 1.458 4.415 -0.011
H29 -0.982 3.274 -0.198
H30 -1.102 0.815 -0.990